Electron affinities of radicals (computed, isolated molecules, 298.15 K, machine-learned potential, ±0.5 kcal/mol):

radical,anion,electron affinity (kcal/mol)
[O]Cc1cccc(S(=O)(=O)NCBr)c1,O=S(=O)(NCBr)c1cccc(C[O-])c1,59.7
N#C[CH]C(=O)NCO,N#C[CH-]C(=O)NCO,67.8
N#CCC(=O)NC[O],N#CCC(=O)NC[O-],68.5
N#CCC(=O)[N]CO,N#CCC(=O)[N-]CO,83.7